# Calculated bond lengths and angles (isolated molecules, atoms numbered as in the SMILES, hydrogens last)

## Cc1coc(Cl)n1

bond: length (Å)
C1-C2: 1.484
C2:C3: 1.349
C3:O4: 1.376
O4:C5: 1.343
C5-Cl6: 1.690
C5:N7: 1.285
N7:C2: 1.399

angle: value (degrees)
C1-C2-C3: 130.1
C1-C2-N7: 121.4
C3-C2-N7: 108.5
C2-C3-O4: 108.5
C3-O4-C5: 103.2
O4-C5-Cl6: 116.5
O4-C5-N7: 116.2
Cl6-C5-N7: 127.3
C5-N7-C2: 103.6

## Cc1coc(N(C)C)n1

bond: length (Å)
C1-C2: 1.484
C2:C3: 1.346
C3:O4: 1.385
O4:C5: 1.350
C5-N6: 1.363
N6-C7: 1.451
N6-C8: 1.451
C5:N9: 1.298
N9:C2: 1.398

angle: value (degrees)
C1-C2-C3: 129.7
C1-C2-N9: 121.2
C3-C2-N9: 109.1
C2-C3-O4: 108.2
C3-O4-C5: 103.6
O4-C5-N6: 117.2
O4-C5-N9: 115.2
N6-C5-N9: 127.6
C5-N6-C7: 115.1
C5-N6-C8: 117.5
C7-N6-C8: 115.3
C5-N9-C2: 103.9

## Cc1coc([N+](=O)[O-])n1

bond: length (Å)
C1-C2: 1.484
C2:C3: 1.356
C3:O4: 1.369
O4:C5: 1.332
C5-N6: 1.452
N6=O7: 1.221
N6-O8: 1.216
C5:N9: 1.283
N9:C2: 1.393

angle: value (degrees)
C1-C2-C3: 130.1
C1-C2-N9: 121.7
C3-C2-N9: 108.3
C2-C3-O4: 108.7
C3-O4-C5: 102.7
O4-C5-N6: 116.5
O4-C5-N9: 117.1
N6-C5-N9: 126.3
C5-N6-O7: 116.6
C5-N6-O8: 116.5
O7-N6-O8: 127.0
C5-N9-C2: 103.2